## Conformers of CN1CCC[C@@](C(N)=O)(C(=O)OCCl)[C@@]1(/C=N\O)C(=O)NC(=O)O (computed, isolated molecules, atoms numbered as in the SMILES, hydrogens last, ±0.4 kJ/mol)

conformer	shape	relative energy (kJ/mol)
1	C5-C6-C7-N8 63°; C6-C7-N8-H34 174°; C5-C6-C10-O11 -22°; C6-C10-O12-C13 178°; C10-O12-C13-Cl14 -85°; C1 on N2 axial; C7 on C6 axial; C10 on C6 equatorial; C16 on C15 equatorial; C19 on C15 axial; hydrogen bond N21-H···O18 2.04 Å	0.00
2	C5-C6-C7-N8 173°; C6-C7-N8-H34 174°; C5-C6-C10-O11 -30°; C6-C10-O12-C13 -178°; C10-O12-C13-Cl14 84°; hydrogen bond N8-H···O20 1.85 Å; hydrogen bond N21-H···N2 2.03 Å	7.69
3	C5-C6-C7-N8 53°; C6-C7-N8-H34 11°; C5-C6-C10-O11 -176°; C6-C10-O12-C13 173°; C10-O12-C13-Cl14 173°; hydrogen bond N21-H···N2 2.04 Å	25.67